# Computed reaction energies (isolated molecules, 298.15 K, ±0.6 kcal/mol)

{"reaction": "CCOC(=O)C(O)O + ClCl ⇌ O=C(OCCCl)C(O)O + Cl", "type": "chlorination of a saturated carbon", "reaction_enthalpy_kcal_per_mol": -27.1}
{"reaction": "CCOC(=O)C(O)O + O ⇌ CCO + O=C(O)C(O)O", "type": "hydrolysis of the C(=O)-O bond", "reaction_enthalpy_kcal_per_mol": 5.7}
{"reaction": "CCC(=O)CCC(=O)F + [H][H] ⇌ CCC(O)CCC(=O)F", "type": "hydrogenation of the C=O bond", "reaction_enthalpy_kcal_per_mol": -13.2}
{"reaction": "CCC(=O)CCC(=O)F + C ⇌ CCC(=O)F + CCC(C)=O", "type": "exchange of groups with methane", "reaction_enthalpy_kcal_per_mol": 3.3}
{"reaction": "CC(O)=CC(F)F + ClCl ⇌ CC(O)=CC(F)(F)Cl + Cl", "type": "chlorination of a saturated carbon", "reaction_enthalpy_kcal_per_mol": -29.7}
{"reaction": "CC(O)=CC(F)F + BrBr ⇌ CC(O)(Br)C(Br)C(F)F", "type": "addition of bromine to the C=C bond", "reaction_enthalpy_kcal_per_mol": -22.6}